## Calculated reaction enthalpies from bond strengths (gas phase, 298.15 K, bond dissociation enthalpies in kJ/mol, ±2 kJ/mol)

O=[N+]([O-])c1ccc([N+](=O)[O-])s1 + hydrogen peroxide, OO -> O=[N+]([O-])c1cc(O)c([N+](=O)[O-])s1 + water, O: ΔH -293 kJ/mol
  broken: C-H in O=[N+]([O-])c1ccc([N+](=O)[O-])s1 498, O-O in hydrogen peroxide, OO 210
  formed: C-O in O=[N+]([O-])c1cc(O)c([N+](=O)[O-])s1 505, H-O in water, O 496

CS(=O)(=O)CCC#N + hydrogen peroxide, OO -> N#CO + CS(=O)(=O)CCO: ΔH -184 kJ/mol
  broken: C-C in CS(=O)(=O)CCC#N 495, O-O in hydrogen peroxide, OO 210
  formed: C-O in N#CO 492, C-O in CS(=O)(=O)CCO 397

CCC(Br)c1ccccc1 + hydrogen fluoride, F -> CCF + BrCc1ccccc1: ΔH 54 kJ/mol
  broken: C-C in CCC(Br)c1ccccc1 326, F-H in hydrogen fluoride, F 570
  formed: C-F in CCF 473, C-H in BrCc1ccccc1 369